Bonds broken and formed (calculated, gas phase, 298.15 K, bond dissociation enthalpies in kJ/mol, ±2 kJ/mol)

CC(=O)C(O)C(F)F + bromine (BrBr) -> CC(=O)C(O)Br + FC(F)Br; broken C-C in CC(=O)C(O)C(F)F 314, Br-Br in bromine (BrBr) 192; formed C-Br in CC(=O)C(O)Br 223, C-Br in FC(F)Br 293; ΔH 506 - 516 = -10 kJ/mol

C#Cc1nc[nH]n1 + hydrogen ([H][H]) -> acetylene (C#C) + c1nc[nH]n1; broken C-C in C#Cc1nc[nH]n1 600, H-H in hydrogen ([H][H]) 435; formed C-H in acetylene (C#C) 557, C-H in c1nc[nH]n1 498; ΔH 1035 - 1055 = -20 kJ/mol